Tautomeric equilibria, calculated (gas phase, 298.15 K, ±0.5 kcal/mol)

| tautomer A | tautomer B | ΔH (A to B) (kcal/mol) | ΔG (A to B) (kcal/mol) |
| --- | --- | --- | --- |
| CC(C)(C)C=CC=O | CC(C)(C)C=C=CO | 25.4 | 24.9 |
| COC(=O)c1nc(CN=O)cs1 | COC(=O)c1nc(C=NO)cs1 | -17.8 | -17.2 |
| N=C(O)c1ccc(Cl)cn1 | NC(=O)c1ccc(Cl)cn1 | -11.8 | -12.4 |
| OC(=CCc1ccccc1)NCF | O=C(CCc1ccccc1)NCF | -22.7 | -22.8 |
| OC(CCc1ccccc1)=NCF | O=C(CCc1ccccc1)NCF | -11.8 | -11.9 |